**Bond dissociation enthalpy by substituent (computed, isolated molecules, 298.15 K, ±0.6 kcal/mol)**

substituent: molecule | product | bond dissociation enthalpy (kcal/mol)
- cyclopropyl: OCCCCCC1CC1 | [CH2]CO + [CH2]CCC1CC1 | 88.9
- mercapto: OCCCCCS | [CH2]CO + [CH2]CCS | 88.9
- ethyl: CCCCCCCO | [CH2]CCCC + [CH2]CO | 88.9
- benzyl: OCCCCCCc1ccccc1 | [CH2]CO + [CH2]CCCc1ccccc1 | 89.0
- methylthio: CSCCCCCO | [CH2]CCSC + [CH2]CO | 89.1
- vinyl: C=CCCCCCO | [CH2]CCC=C + [CH2]CO | 89.1
- tert-butyl: CC(C)(C)CCCCCO | [CH2]CCC(C)(C)C + [CH2]CO | 89.2
- formyl: O=CCCCCCO | [CH2]CCC=O + [CH2]CO | 89.3
- ethynyl: C#CCCCCCO | C#CCC[CH2] + [CH2]CO | 89.4
- methoxy: COCCCCCO | [CH2]CCOC + [CH2]CO | 89.5
- bromo: OCCCCCBr | [CH2]CO + [CH2]CCBr | 89.6
- chloro: OCCCCCCl | [CH2]CO + [CH2]CCCl | 89.6
- trifluoromethyl: OCCCCCC(F)(F)F | [CH2]CO + [CH2]CCC(F)(F)F | 89.7
- hydroxy: OCCCCCO | [CH2]CO + [CH2]CCO | 89.9
- cyano: N#CCCCCCO | [CH2]CCC#N + [CH2]CO | 89.9
- nitro: O=[N+]([O-])CCCCCO | [CH2]CC[N+](=O)[O-] + [CH2]CO | 90.0
- dimethylamino: CN(C)CCCCCO | [CH2]CCN(C)C + [CH2]CO | 90.1
- acetamido: CC(=O)NCCCCCO | [CH2]CCNC(C)=O + [CH2]CO | 91.3
- acetoxy: CC(=O)OCCCCCO | [CH2]CCOC(C)=O + [CH2]CO | 91.5
- aminomethyl: NCCCCCCO | [CH2]CCCN + [CH2]CO | 91.5